Bond lengths and angles (calculated, gas phase, atoms numbered as in the SMILES, hydrogens last)

CC[C@H](O)CC1CCC1:

bond: length (Å)
C1-C2: 1.522
C2-C3: 1.521
C3-O4: 1.427
C3-C5: 1.516
C5-C6: 1.512
C6-C7: 1.545
C7-C8: 1.545
C8-C9: 1.544
C9-C6: 1.547

angle: value (degrees)
C1-C2-C3: 113.1
C2-C3-O4: 111.5
C2-C3-C5: 112.4
O4-C3-C5: 106.4
C3-C5-C6: 112.7
C5-C6-C7: 119.0
C5-C6-C9: 118.2
C7-C6-C9: 88.1
C6-C7-C8: 88.4
C7-C8-C9: 88.2
C8-C9-C6: 88.3

CC[C@H](O)CC=O:

bond: length (Å)
C1-C2: 1.521
C2-C3: 1.515
C3-O4: 1.418
C3-C5: 1.520
C5-C6: 1.500
C6=O7: 1.211

angle: value (degrees)
C1-C2-C3: 112.6
C2-C3-O4: 107.6
C2-C3-C5: 111.5
O4-C3-C5: 110.4
C3-C5-C6: 113.7
C5-C6-O7: 124.2